Computed positions (Å), relaxed positions (Å), forces (eV/Å, ±0.009) and work on the way back, half of force times distance (eV), distorted molecules. Atoms in the order of the SMILES, hydrogens last

**C=C[C@H](CF)OC/C=C/C1CC1**

atom x y z x0 y0 z0 Fx Fy Fz work
C1 -1.919 -1.485 2.665 -1.915 -1.399 2.717 -0.360 2.416 -2.276 0.044
C2 -0.882 -0.604 2.699 -0.883 -0.562 2.772 0.171 0.183 1.372 0.054
C3 -0.645 0.596 1.690 -0.669 0.575 1.823 -1.126 -0.837 3.619 0.263
C4 -0.348 1.861 2.652 -0.487 1.889 2.567 -9.820 0.757 -4.176 0.871
F5 0.649 1.679 3.365 0.678 1.840 3.320 5.321 -0.237 2.859 -0.006
O6 -1.829 0.783 0.843 -1.779 0.723 0.960 1.344 -1.071 3.139 0.249
C7 -1.541 1.064 -0.487 -1.421 1.104 -0.366 11.342 0.663 5.339 1.017
C8 -0.846 -0.044 -1.099 -0.789 -0.017 -1.122 5.820 -0.669 -3.795 0.200
C9 0.513 -0.082 -1.700 0.447 0.039 -1.622 -8.034 11.864 8.031 1.296
C10 1.135 -1.026 -2.286 1.102 -1.038 -2.378 -1.936 -4.702 -3.030 0.200
C11 2.028 -0.752 -3.356 2.053 -0.669 -3.491 0.488 5.476 -13.079 1.116
C12 2.472 -1.095 -2.187 2.590 -1.238 -2.216 10.803 -8.931 6.222 1.186
H13 -2.018 -2.282 3.338 -2.016 -2.200 3.435 -0.092 -0.750 0.977 0.017
H14 -2.772 -1.323 1.904 -2.673 -1.295 1.954 1.734 -0.478 1.110 0.107
H15 -0.169 -0.600 3.687 -0.127 -0.664 3.541 -1.475 -0.193 -2.832 0.182
H16 0.361 0.389 1.311 0.242 0.381 1.245 -0.521 0.057 -1.303 0.074
H17 -1.336 2.106 3.319 -1.324 2.064 3.240 2.109 -0.978 -1.228 0.082
H18 -0.467 2.685 1.900 -0.398 2.718 1.865 1.548 0.176 0.803 0.042
H19 -0.895 2.055 -0.338 -0.753 1.972 -0.355 -0.731 -1.778 -1.458 0.034
H20 -2.324 1.320 -0.850 -2.359 1.408 -0.828 -9.632 2.810 -4.847 0.239
H21 -1.373 -0.937 -1.295 -1.385 -0.916 -1.244 -0.834 -0.916 0.096 -0.002
H22 1.197 1.044 -1.483 1.031 0.946 -1.479 -2.071 -3.395 -0.734 0.337
H23 0.617 -1.839 -2.578 0.509 -1.929 -2.528 -1.817 -2.987 0.008 0.233
H24 2.084 -1.260 -4.454 2.057 -1.294 -4.370 -0.345 0.259 3.211 0.135
H25 2.257 0.321 -3.660 2.206 0.383 -3.678 -0.821 -1.026 0.685 -0.017
H26 3.011 -2.299 -2.196 2.959 -2.253 -2.225 -1.590 3.474 0.570 0.113
H27 3.029 -0.470 -1.558 3.104 -0.573 -1.539 0.522 0.811 0.716 -0.015

Sum of the work: 8.049 eV. Energy above the relaxed shape: 7.928 eV

**CC#CCC(=O)OC(=O)CF**

atom x y z x0 y0 z0 Fx Fy Fz work
C1 -3.437 0.759 -0.459 -3.312 0.820 -0.469 8.280 2.900 5.475 0.579
C2 -1.989 0.607 -0.898 -1.949 0.669 -0.967 5.535 0.001 -2.190 0.186
C3 -0.742 0.542 -1.264 -0.821 0.544 -1.372 -7.605 0.155 0.950 0.249
C4 0.597 0.403 -1.842 0.558 0.393 -1.825 -0.674 -2.138 1.588 0.037
C5 1.416 -0.071 -0.631 1.479 0.004 -0.696 6.647 11.541 -4.613 0.792
O6 2.445 0.661 -0.366 2.444 0.610 -0.333 -3.242 -2.511 0.206 0.069
O7 1.222 -1.163 -0.191 1.111 -1.199 -0.158 -2.813 -7.191 2.767 0.331
C8 1.623 -1.565 1.057 1.668 -1.553 1.056 1.640 -3.569 -2.414 0.017
O9 2.060 -2.684 1.122 2.107 -2.646 1.223 -0.489 1.007 0.722 0.044
C10 1.524 -0.640 2.104 1.599 -0.518 2.157 2.149 8.242 -1.324 0.548
F11 0.591 0.439 1.863 0.644 0.434 1.901 0.481 -1.772 0.091 0.019
H12 -3.291 0.685 0.679 -3.324 0.792 0.618 -0.835 0.117 -1.437 0.064
H13 -3.916 0.023 -0.763 -3.948 0.019 -0.838 -4.700 -6.408 -2.821 0.194
H14 -3.788 1.674 -0.670 -3.736 1.770 -0.791 -1.376 3.071 -0.981 0.171
H15 0.746 -0.392 -2.603 0.619 -0.385 -2.588 -0.731 0.413 0.273 0.050
H16 0.911 1.330 -2.241 0.940 1.319 -2.245 0.782 0.808 -0.020 0.007
H17 2.496 0.027 2.318 2.571 -0.036 2.245 -1.430 -1.958 -1.204 0.052
H18 1.366 -0.988 2.991 1.348 -1.037 3.079 -1.617 -2.706 4.932 0.298

Sum of the work: 3.707 eV. Energy above the relaxed shape: 3.535 eV